**Torsional energies (calculated, gas phase, the rest relaxed at each angle, atoms numbered as in the SMILES, hydrogens last, machine-learned potential, ±0.4 kJ/mol)**

**O=C1C[C@@H](c2ccccc2)CO1**

C3-C4-C5-C6 angle (degrees)  torsional energy (kJ/mol)
-150                         1.9
-120                         0.0
-90                          4.2
-60                          5.4
-30                          3.6
0                            3.1
30                           2.2
60                           0.0
90                           4.6
120                          5.4
150                          3.6
180                          3.1

**C[Si](C)(C)/C=C/C=O**

C1-Si2-C5-C6 angle (degrees)  torsional energy (kJ/mol)
-150                          2.2
-120                          0.0
-90                           2.3
-60                           4.5
-30                           2.3
0                             0.0
30                            2.3
60                            4.5
90                            2.3
120                           0.0
150                           2.2
180                           4.5

**FC(F)(F)c1ccc(N2CC2)cc1**

F1-C2-C5-C6 angle (degrees)  torsional energy (kJ/mol)
-150                         0.0
-120                         0.1
-90                          0.0
-60                          0.1
-30                          0.0
0                            0.1
30                           0.0
60                           0.1
90                           0.0
120                          0.1
150                          0.0
180                          0.1

**NC(=O)[C@@H]1N[C@@H]1F**

N1-C2-C4-N5 angle (degrees)  torsional energy (kJ/mol)
-150                         4.3
-120                         18.8
-90                          28.2
-60                          23.8
-30                          18.0
0                            15.6
30                           8.3
60                           10.3
90                           15.7
120                          16.9
150                          8.1
180                          0.0

**O=C1OC[C@@H]1c1ccncc1**

C4-C5-C6-C7 angle (degrees)  torsional energy (kJ/mol)
-150                         0.6
-120                         0.3
-90                          0.7
-60                          0.4
-30                          1.9
0                            3.8
30                           0.7
60                           0.3
90                           0.7
120                          0.4
150                          1.7
180                          3.9

**N#CCCC(F)(F)F**

C2-C3-C4-C5 angle (degrees)  torsional energy (kJ/mol)
-150                         5.5
-120                         11.8
-90                          7.1
-60                          7.0
-30                          17.2
0                            25.0
30                           17.2
60                           7.0
90                           7.1
120                          11.8
150                          5.5
180                          0.0